# Computed bond dissociation enthalpy by substituent (gas phase, 298.15 K, ±0.6 kcal/mol)

substituent: molecule | product | bond dissociation enthalpy (kcal/mol)
methyl: CCC(=O)Nc1cccc(CO)c1 | CCC([NH])=O + OCc1c[c]ccc1 | 109.8
H: CC(=O)Nc1cccc(CO)c1 | CC([NH])=O + OCc1c[c]ccc1 | 109.8
ethyl: CCCC(=O)Nc1cccc(CO)c1 | CCCC([NH])=O + OCc1c[c]ccc1 | 110.3
tert-butyl: CC(C)(C)CC(=O)Nc1cccc(CO)c1 | CC(C)(C)CC([NH])=O + OCc1c[c]ccc1 | 110.4
isopropyl: CC(C)CC(=O)Nc1cccc(CO)c1 | CC(C)CC([NH])=O + OCc1c[c]ccc1 | 110.5
hydroxy: O=C(CO)Nc1cccc(CO)c1 | [NH]C(=O)CO + OCc1c[c]ccc1 | 111.1
hydroxymethyl: O=C(CCO)Nc1cccc(CO)c1 | [NH]C(=O)CCO + OCc1c[c]ccc1 | 111.2
cyclopropyl: O=C(CC1CC1)Nc1cccc(CO)c1 | [NH]C(=O)CC1CC1 + OCc1c[c]ccc1 | 111.2
trifluoromethyl: O=C(CC(F)(F)F)Nc1cccc(CO)c1 | [NH]C(=O)CC(F)(F)F + OCc1c[c]ccc1 | 111.6
acetoxy: CC(=O)OCC(=O)Nc1cccc(CO)c1 | CC(=O)OCC([NH])=O + OCc1c[c]ccc1 | 111.8
phenyl: O=C(Cc1ccccc1)Nc1cccc(CO)c1 | [NH]C(=O)Cc1ccccc1 + OCc1c[c]ccc1 | 111.8
vinyl: C=CCC(=O)Nc1cccc(CO)c1 | C=CCC([NH])=O + OCc1c[c]ccc1 | 112.0
mercapto: O=C(CS)Nc1cccc(CO)c1 | [NH]C(=O)CS + OCc1c[c]ccc1 | 112.1
aminomethyl: NCCC(=O)Nc1cccc(CO)c1 | [NH]C(=O)CCN + OCc1c[c]ccc1 | 112.2
methylthio: CSCC(=O)Nc1cccc(CO)c1 | CSCC([NH])=O + OCc1c[c]ccc1 | 112.2
bromo: O=C(CBr)Nc1cccc(CO)c1 | [NH]C(=O)CBr + OCc1c[c]ccc1 | 112.5
amino: NCC(=O)Nc1cccc(CO)c1 | [NH]C(=O)CN + OCc1c[c]ccc1 | 112.5
formyl: O=CCC(=O)Nc1cccc(CO)c1 | [NH]C(=O)CC=O + OCc1c[c]ccc1 | 112.6
acetyl: CC(=O)CC(=O)Nc1cccc(CO)c1 | CC(=O)CC([NH])=O + OCc1c[c]ccc1 | 112.8
carbamoyl: NC(=O)CC(=O)Nc1cccc(CO)c1 | [NH]C(=O)CC(N)=O + OCc1c[c]ccc1 | 112.9
acetamido: CC(=O)NCC(=O)Nc1cccc(CO)c1 | CC(=O)NCC([NH])=O + OCc1c[c]ccc1 | 113.0
carboxy: O=C(O)CC(=O)Nc1cccc(CO)c1 | [NH]C(=O)CC(=O)O + OCc1c[c]ccc1 | 113.0
nitro: O=C(C[N+](=O)[O-])Nc1cccc(CO)c1 | [NH]C(=O)C[N+](=O)[O-] + OCc1c[c]ccc1 | 113.1
methoxycarbonyl: COC(=O)CC(=O)Nc1cccc(CO)c1 | COC(=O)CC([NH])=O + OCc1c[c]ccc1 | 113.1
ethynyl: C#CCC(=O)Nc1cccc(CO)c1 | C#CCC([NH])=O + OCc1c[c]ccc1 | 113.2
methylsulfonyl: CS(=O)(=O)CC(=O)Nc1cccc(CO)c1 | CS(=O)(=O)CC([NH])=O + OCc1c[c]ccc1 | 113.2
cyano: N#CCC(=O)Nc1cccc(CO)c1 | N#CCC([NH])=O + OCc1c[c]ccc1 | 113.3
chloro: O=C(CCl)Nc1cccc(CO)c1 | [NH]C(=O)CCl + OCc1c[c]ccc1 | 113.3
methoxy: COCC(=O)Nc1cccc(CO)c1 | COCC([NH])=O + OCc1c[c]ccc1 | 114.2
fluoro: O=C(CF)Nc1cccc(CO)c1 | [NH]C(=O)CF + OCc1c[c]ccc1 | 114.5
dimethylamino: CN(C)CC(=O)Nc1cccc(CO)c1 | CN(C)CC([NH])=O + OCc1c[c]ccc1 | 114.8